**Bond strengths, calculated (isolated molecules, 298.15 K, from a machine-learned potential, ±0.02 eV)**

CC(=O)Oc1coc(C(C)C)n1:

| bond | radicals formed | bond dissociation enthalpy (eV) |
| --- | --- | --- |
| C-C | [CH3] (methyl radical) + CC(C)c1nc(O[C]=O)co1 | 4.159 |
| C-O | C[C]=O (acetyl radical) + CC(C)c1nc([O])co1 | 3.064 |
| C-O | CC([O])=O + CC(C)c1n[c]co1 | 4.609 |
| C-C | CC(=O)Oc1co[c]n1 + C[CH]C (isopropyl radical) | 4.853 |
| C-C | C[CH]c1nc(OC(C)=O)co1 + [CH3] (methyl radical) | 3.291 |
| C-H | [CH2]C(=O)Oc1coc(C(C)C)n1 + [H] (hydrogen atom) | 4.252 |
| C-H | CC(=O)Oc1[c]oc(C(C)C)n1 + [H] (hydrogen atom) | 5.320 |
| C-H | C[C](C)c1nc(OC(C)=O)co1 + [H] (hydrogen atom) | 3.640 |
| C-H | [CH2]C(C)c1nc(OC(C)=O)co1 + [H] (hydrogen atom) | 4.447 |

CC(=O)Oc1coc(C(F)(F)F)n1:

| bond | radicals formed | bond dissociation enthalpy (eV) |
| --- | --- | --- |
| C-C | [CH3] (methyl radical) + O=[C]Oc1coc(C(F)(F)F)n1 | 4.240 |
| C-O | C[C]=O (acetyl radical) + [O]c1coc(C(F)(F)F)n1 | 3.210 |
| C-O | CC([O])=O + FC(F)(F)c1n[c]co1 | 4.632 |
| C-C | CC(=O)Oc1co[c]n1 + F[C](F)F | 4.820 |
| C-F | CC(=O)Oc1coc([C](F)F)n1 + [F] (fluorine atom) | 5.095 |
| C-H | [CH2]C(=O)Oc1coc(C(F)(F)F)n1 + [H] (hydrogen atom) | 4.263 |
| C-H | CC(=O)Oc1[c]oc(C(F)(F)F)n1 + [H] (hydrogen atom) | 5.350 |

CC(=O)Oc1coc(C(N)=O)n1:

| bond | radicals formed | bond dissociation enthalpy (eV) |
| --- | --- | --- |
| C-C | [CH3] (methyl radical) + NC(=O)c1nc(O[C]=O)co1 | 4.209 |
| C-O | C[C]=O (acetyl radical) + NC(=O)c1nc([O])co1 | 3.156 |
| C-O | CC([O])=O + NC(=O)c1n[c]co1 | 4.614 |
| C-C | CC(=O)Oc1co[c]n1 + N[C]=O | 4.669 |
| C-N | CC(=O)Oc1coc([C]=O)n1 + [NH2] (amino radical) | 4.495 |
| C-H | [CH2]C(=O)Oc1coc(C(N)=O)n1 + [H] (hydrogen atom) | 4.260 |
| C-H | CC(=O)Oc1[c]oc(C(N)=O)n1 + [H] (hydrogen atom) | 5.340 |
| N-H | CC(=O)Oc1coc(C([NH])=O)n1 + [H] (hydrogen atom) | 5.025 |

CC(=O)Oc1coc(Cc2ccccc2)n1:

| bond | radicals formed | bond dissociation enthalpy (eV) |
| --- | --- | --- |
| C-C | [CH3] (methyl radical) + O=[C]Oc1coc(Cc2ccccc2)n1 | 4.165 |
| C-O | C[C]=O (acetyl radical) + [O]c1coc(Cc2ccccc2)n1 | 3.057 |
| C-O | CC([O])=O + [c]1coc(Cc2ccccc2)n1 | 4.613 |
| C-C | CC(=O)Oc1co[c]n1 + [CH2]c1ccccc1 (benzyl radical) | 4.370 |
| C-C | [CH2]c1nc(OC(C)=O)co1 + [c]1ccccc1 (phenyl radical) | 3.900 |
| C-H | [CH2]C(=O)Oc1coc(Cc2ccccc2)n1 + [H] (hydrogen atom) | 4.254 |
| C-H | CC(=O)Oc1[c]oc(Cc2ccccc2)n1 + [H] (hydrogen atom) | 5.325 |
| C-H | CC(=O)Oc1coc([CH]c2ccccc2)n1 + [H] (hydrogen atom) | 3.450 |
| C-H | CC(=O)Oc1coc(Cc2[c]cccc2)n1 + [H] (hydrogen atom) | 4.893 |
| C-H | CC(=O)Oc1coc(Cc2c[c]ccc2)n1 + [H] (hydrogen atom) | 4.885 |
| C-H | CC(=O)Oc1coc(Cc2cc[c]cc2)n1 + [H] (hydrogen atom) | 4.897 |

CC(=O)Oc1coc(F)n1:

| bond | radicals formed | bond dissociation enthalpy (eV) |
| --- | --- | --- |
| C-C | [CH3] (methyl radical) + O=[C]Oc1coc(F)n1 | 4.231 |
| C-O | C[C]=O (acetyl radical) + [O]c1coc(F)n1 | 3.047 |
| C-O | CC([O])=O + Fc1n[c]co1 | 4.635 |
| C-F | CC(=O)Oc1co[c]n1 + [F] (fluorine atom) | 5.710 |
| C-H | [CH2]C(=O)Oc1coc(F)n1 + [H] (hydrogen atom) | 4.259 |
| C-H | CC(=O)Oc1[c]oc(F)n1 + [H] (hydrogen atom) | 5.362 |

CC(=O)Oc1coc(N)n1:

| bond | radicals formed | bond dissociation enthalpy (eV) |
| --- | --- | --- |
| C-C | [CH3] (methyl radical) + Nc1nc(O[C]=O)co1 | 4.153 |
| C-O | C[C]=O (acetyl radical) + Nc1nc([O])co1 | 2.883 |
| C-O | CC([O])=O + Nc1n[c]co1 | 4.618 |
| C-N | CC(=O)Oc1co[c]n1 + [NH2] (amino radical) | 5.030 |
| C-H | [CH2]C(=O)Oc1coc(N)n1 + [H] (hydrogen atom) | 4.252 |
| C-H | CC(=O)Oc1[c]oc(N)n1 + [H] (hydrogen atom) | 5.354 |
| N-H | CC(=O)Oc1coc([NH])n1 + [H] (hydrogen atom) | 3.798 |

CC(=O)Oc1coc(OC(C)=O)n1:

| bond | radicals formed | bond dissociation enthalpy (eV) |
| --- | --- | --- |
| C-C | [CH3] (methyl radical) + CC(=O)Oc1nc(O[C]=O)co1 | 4.188 |
| C-O | C[C]=O (acetyl radical) + CC(=O)Oc1nc([O])co1 | 3.059 |
| C-O | CC([O])=O + CC(=O)Oc1n[c]co1 | 4.624 |
| C-O | CC(=O)Oc1co[c]n1 + CC([O])=O | 4.609 |
| C-O | CC(=O)Oc1coc([O])n1 + C[C]=O (acetyl radical) | 2.599 |
| C-C | CC(=O)Oc1coc(O[C]=O)n1 + [CH3] (methyl radical) | 4.135 |
| C-H | [CH2]C(=O)Oc1coc(OC(C)=O)n1 + [H] (hydrogen atom) | 4.258 |
| C-H | CC(=O)Oc1[c]oc(OC(C)=O)n1 + [H] (hydrogen atom) | 5.339 |
| C-H | [CH2]C(=O)Oc1nc(OC(C)=O)co1 + [H] (hydrogen atom) | 4.281 |

CC(=O)Oc1coc(S)n1:

| bond | radicals formed | bond dissociation enthalpy (eV) |
| --- | --- | --- |
| C-C | [CH3] (methyl radical) + O=[C]Oc1coc(S)n1 | 4.184 |
| C-O | C[C]=O (acetyl radical) + [O]c1coc(S)n1 | 3.025 |
| C-O | CC([O])=O + Sc1n[c]co1 | 4.613 |
| C-S | CC(=O)Oc1co[c]n1 + [SH] (sulfanyl radical) | 4.084 |
| C-H | [CH2]C(=O)Oc1coc(S)n1 + [H] (hydrogen atom) | 4.257 |
| C-H | CC(=O)Oc1[c]oc(S)n1 + [H] (hydrogen atom) | 5.350 |
| S-H | CC(=O)Oc1coc([S])n1 + [H] (hydrogen atom) | 3.426 |